## Conformers of C#CN[C@@]1(C)CNC[C@@H]1SC(C)(C)C, computed (gas phase, atoms numbered as in the SMILES, hydrogens last, ±0.1 kcal/mol)

| conformer | shape | ΔE (kcal/mol) |
| --- | --- | --- |
| 1 | C2-N3-C4-C5 -179°; C8-C9-S10-C11 103°; C9-S10-C11-C12 -172° | 0.00 |
| 2 | C2-N3-C4-C5 -178°; C8-C9-S10-C11 103°; C9-S10-C11-C12 -173° | 0.19 |
| 3 | C2-N3-C4-C5 66°; C8-C9-S10-C11 135°; C9-S10-C11-C12 -60° | 0.33 |
| 4 | C2-N3-C4-C5 -53°; C8-C9-S10-C11 138°; C9-S10-C11-C12 178° | 1.08 |